Bond dissociation enthalpy by substituent, calculated (gas phase, 298.15 K, ±0.5 kcal/mol)

substituent	molecule	product	bond dissociation enthalpy (kcal/mol)
tert-butyl	CCCNC(=O)NCC(C)(C)C	[CH2]CC + CC(C)(C)CNC([NH])=O	90.1
cyclopropyl	CCCNC(=O)NCC1CC1	[CH2]CC + [NH]C(=O)NCC1CC1	90.1
aminomethyl	CCCNC(=O)NCCN	[CH2]CC + [NH]C(=O)NCCN	90.2
isopropyl	CCCNC(=O)NCC(C)C	[CH2]CC + CC(C)CNC([NH])=O	90.2
H	CCCNC(=O)NC	[CH2]CC + CNC([NH])=O	90.3
methyl	CCCNC(=O)NCC	[CH2]CC + CCNC([NH])=O	90.3
ethyl	CCCNC(=O)NCCC	[CH2]CC + CCCNC([NH])=O	90.4
amino	CCCNC(=O)NCN	[CH2]CC + [NH]C(=O)NCN	90.6
acetyl	CCCNC(=O)NCC(C)=O	[CH2]CC + CC(=O)CNC([NH])=O	90.7
vinyl	C=CCNC(=O)NCCC	C=CCNC([NH])=O + [CH2]CC	90.8
phenyl	CCCNC(=O)NCc1ccccc1	[CH2]CC + [NH]C(=O)NCc1ccccc1	90.9
methylthio	CCCNC(=O)NCSC	[CH2]CC + CSCNC([NH])=O	91.1
ethynyl	C#CCNC(=O)NCCC	C#CCNC([NH])=O + [CH2]CC	91.1
benzyl	CCCNC(=O)NCCc1ccccc1	[CH2]CC + [NH]C(=O)NCCc1ccccc1	91.1
methoxycarbonyl	CCCNC(=O)NCC(=O)OC	[CH2]CC + COC(=O)CNC([NH])=O	91.3
carboxy	CCCNC(=O)NCC(=O)O	[CH2]CC + [NH]C(=O)NCC(=O)O	91.4
carbamoyl	CCCNC(=O)NCC(N)=O	[CH2]CC + [NH]C(=O)NCC(N)=O	91.5
hydroxymethyl	CCCNC(=O)NCCO	[CH2]CC + [NH]C(=O)NCCO	91.6
formyl	CCCNC(=O)NCC=O	[CH2]CC + [NH]C(=O)NCC=O	91.7
mercapto	CCCNC(=O)NCS	[CH2]CC + [NH]C(=O)NCS	91.9
hydroxy	CCCNC(=O)NCO	[CH2]CC + [NH]C(=O)NCO	92.0
trifluoromethyl	CCCNC(=O)NCC(F)(F)F	[CH2]CC + [NH]C(=O)NCC(F)(F)F	92.1
acetamido	CCCNC(=O)NCNC(C)=O	[CH2]CC + CC(=O)NCNC([NH])=O	92.3
dimethylamino	CCCNC(=O)NCN(C)C	[CH2]CC + CN(C)CNC([NH])=O	92.4
acetoxy	CCCNC(=O)NCOC(C)=O	[CH2]CC + CC(=O)OCNC([NH])=O	92.5
methoxy	CCCNC(=O)NCOC	[CH2]CC + COCNC([NH])=O	92.5
fluoro	CCCNC(=O)NCF	[CH2]CC + [NH]C(=O)NCF	92.7
cyano	CCCNC(=O)NCC#N	[CH2]CC + N#CCNC([NH])=O	92.7
chloro	CCCNC(=O)NCCl	[CH2]CC + [NH]C(=O)NCCl	92.8
methylsulfonyl	CCCNC(=O)NCS(C)(=O)=O	[CH2]CC + CS(=O)(=O)CNC([NH])=O	92.8
bromo	CCCNC(=O)NCBr	[CH2]CC + [NH]C(=O)NCBr	93.0
nitro	CCCNC(=O)NC[N+](=O)[O-]	[CH2]CC + [NH]C(=O)NC[N+](=O)[O-]	93.8